Enthalpies of isomers (calculated, gas phase, 298.15 K):

C7H13F3N2O (±1 kJ/mol)

isomer                                      relative enthalpy (kJ/mol)
C[C@@]1(C(F)F)O[C@H](N)C[C@@H](F)[C@H]1N    0.0
C[C@@]1(C(F)F)O[C@@H](N)C[C@@H](F)[C@@H]1N  1.1
C[C@@]1(C(F)F)O[C@H](N)C[C@@H](F)[C@@H]1N   3.8
C[C@@]1(C(F)F)O[C@@H](N)C[C@H](F)[C@@H]1N   8.0

C15H23N5O3S (±1.4 kJ/mol)

isomer                                             relative enthalpy (kJ/mol)
CN[C@@H]1CCC[C@H]1S(=O)(=O)Nc1cccnc1NC(=O)NC1CC1   0.0
CN[C@@H]1CCC[C@@H]1S(=O)(=O)Nc1cccnc1NC(=O)NC1CC1  19.2

C9H11N (±0.8 kJ/mol)

isomer             relative enthalpy (kJ/mol)
Cc1ccc(/C=C\N)cc1  0.0
Cc1ccc(/C=C/N)cc1  1.8

C13H13NO2 (±3 kJ/mol)

isomer                       relative enthalpy (kJ/mol)
CC(C)c1ccc2ccc(C(=O)O)cc2n1  0.0
CC(=O)Nc1ccc2cccc(CO)c2c1    44.5
CCCC(=O)C(=O)Cc1ccc(C#N)cc1  144.0

C2H3N5O (±1.5 kJ/mol)

isomer            relative enthalpy (kJ/mol)
NC(=O)c1nnn[nH]1  0.0
NC(=O)n1ncnn1     15.7
O/N=C\c1nnn[nH]1  214.4

C18H27N3S2 (±4 kJ/mol)

isomer                                            relative enthalpy (kJ/mol)
c1ncc2c(n1)[C@@H](SC[C@]13CSCC[C@@H]1CCCCN3)CCC2  0.0
S[C@@]12NCCCN(Cc3ccc4c(c3)CCC4)[C@@H]1CSCCN2      76.8

C11H16O4S (±1.1 kJ/mol)

isomer                                     relative enthalpy (kJ/mol)
COc1ccc(C[C@@H](O)[C@H](O)[S@@](C)=O)cc1   0.0
COc1ccc(C[C@@H](O)[C@H](O)[S@](C)=O)cc1    2.0
COc1ccc(C[C@@H](O)[C@@H](O)[S@](C)=O)cc1   3.2
COc1ccc(C[C@@H](O)[C@@H](O)[S@@](C)=O)cc1  6.3

C21H31NO2 (±4 kJ/mol)

isomer                                                            relative enthalpy (kJ/mol)
NC(=O)c1ccccc1CCO[C@@H]1CCC[C@H]2CCCC[C@H]2CC1                    0.0
CO[C@@H]1CCC[C@H]2CC[C@@H]3CC[C@@H](Oc4cccc(N)c4)C[C@H]3[C@@H]21  17.7
OCCN1[C@@H](Oc2ccccc2)C[C@@H]2CCCC[C@]23CCCC[C@H]13               53.8
N[C@@]12CCC[C@@H]1CC[C@@H]2C#CCCOC(=O)[C@@H]1C[C@H]2CCCC[C@H]21   208.4